Bonds broken and formed (calculated, isolated molecules, 298.15 K, bond dissociation enthalpies in kJ/mol, from a machine-learned potential, ±1.9 kJ/mol)

CC(N)CCO + hydrogen peroxide, OO → CC(N)CC(O)O + water, O; broken C-H in CC(N)CCO 389, O-O in hydrogen peroxide, OO 210; formed C-O in CC(N)CC(O)O 413, H-O in water, O 496; ΔH 599 - 909 = -310 kJ/mol

CC(N)CCl + water, O → NC(CO)CCl + hydrogen, [H][H]; broken C-H in CC(N)CCl 427, O-H in water, O 496; formed C-O in NC(CO)CCl 402, H-H in hydrogen, [H][H] 435; ΔH 923 - 837 = 86 kJ/mol

CC(N)OC(F)(F)F + chloromethane, CCl → ethane, CC + NC(Cl)OC(F)(F)F; broken C-C in CC(N)OC(F)(F)F 385, C-Cl in chloromethane, CCl 350; formed C-C in ethane, CC 377, C-Cl in NC(Cl)OC(F)(F)F 338; ΔH 735 - 715 = 20 kJ/mol